Molecules relaxed and distorted, calculated positions (Å). Atoms in the order of the SMILES, hydrogens last

**CC#C/C=C\OP(=O)(O)O**

4.50 eV higher:
Positions:
C1 -1.30 0.86 2.28
C2 -0.86 1.18 1.17
C3 -0.70 1.24 -0.12
C4 -0.24 1.39 -1.64
C5 0.11 0.45 -2.31
O6 0.31 -0.97 -1.87
P7 0.80 -1.47 -0.25
O8 -0.22 -1.89 0.55
O9 1.87 -2.55 -0.88
O10 1.65 -0.27 0.12
H11 -0.70 1.40 3.11
H12 -2.33 0.87 2.53
H13 -1.02 -0.18 2.63
H14 -0.36 2.27 -2.01
H15 0.27 0.43 -3.32
H16 1.71 -3.34 -0.29
H17 1.24 0.45 0.56

Relaxed:
Positions:
C1 -1.30 0.86 2.40
C2 -0.93 1.16 1.02
C3 -0.66 1.32 -0.15
C4 -0.33 1.39 -1.53
C5 0.10 0.35 -2.26
O6 0.31 -0.92 -1.83
P7 0.81 -1.45 -0.41
O8 -0.23 -1.94 0.49
O9 1.83 -2.55 -0.88
O10 1.76 -0.33 0.14
H11 -0.73 1.47 3.10
H12 -2.36 1.03 2.56
H13 -1.09 -0.20 2.59
H14 -0.44 2.33 -2.05
H15 0.31 0.45 -3.31
H16 1.70 -3.36 -0.40
H17 1.24 0.39 0.54

**CC#CC[C@@H](Br)[S@](C)=O**

1.23 eV higher:
Positions:
C1 0.51 0.10 -3.98
C2 0.11 0.44 -2.62
C3 -0.12 0.71 -1.53
C4 -0.62 0.91 -0.08
C5 0.09 0.09 0.81
Br6 1.96 0.50 0.98
S7 -0.58 0.41 2.57
C8 0.10 -1.08 3.29
O9 -2.12 0.06 2.40
H10 1.21 0.89 -4.33
H11 1.09 -0.79 -3.98
H12 -0.32 0.08 -4.69
H13 -1.68 0.74 -0.07
H14 -0.44 1.92 0.17
H15 0.03 -1.05 0.60
H16 1.27 -1.03 3.29
H17 -0.20 -1.99 2.77
H18 -0.21 -1.09 4.38

Relaxed:
Positions:
C1 0.56 0.13 -3.98
C2 0.15 0.44 -2.62
C3 -0.20 0.70 -1.49
C4 -0.61 0.98 -0.12
C5 0.10 0.08 0.88
Br6 1.99 0.48 0.98
S7 -0.63 0.34 2.53
C8 0.10 -1.09 3.32
O9 -2.07 0.03 2.36
H10 1.22 0.90 -4.38
H11 1.10 -0.82 -4.01
H12 -0.30 0.05 -4.64
H13 -1.68 0.80 0.00
H14 -0.42 2.02 0.14
H15 0.01 -0.97 0.61
H16 1.19 -1.00 3.33
H17 -0.22 -1.98 2.78
H18 -0.28 -1.11 4.33

**C=C[C@@H](CC(C)=O)[S@](C)=O**

Relaxed:
Positions:
C1 1.73 0.41 2.31
C2 0.55 0.49 1.68
C3 0.35 0.09 0.26
C4 -0.71 -0.98 0.11
C5 -0.70 -1.65 -1.26
C6 -1.92 -2.46 -1.60
O7 0.24 -1.54 -2.01
S8 -0.26 1.53 -0.73
C9 1.19 2.56 -0.54
O10 -1.35 2.14 0.07
H11 1.83 0.70 3.34
H12 2.61 0.04 1.80
H13 -0.32 0.88 2.19
H14 1.28 -0.23 -0.21
H15 -0.54 -1.77 0.85
H16 -1.71 -0.58 0.32
H17 -1.74 -3.03 -2.51
H18 -2.18 -3.13 -0.78
H19 -2.76 -1.79 -1.75
H20 0.97 3.50 -1.04
H21 1.38 2.74 0.52
H22 2.04 2.08 -1.01

5.01 eV higher:
Positions:
C1 1.73 0.42 2.29
C2 0.58 0.43 1.58
C3 0.36 0.13 0.37
C4 -0.69 -0.97 0.03
C5 -0.73 -1.63 -1.42
C6 -1.83 -2.48 -1.58
O7 0.33 -1.64 -2.00
S8 -0.25 1.59 -0.67
C9 1.03 2.56 -0.49
O10 -1.35 2.12 0.10
H11 1.82 0.71 3.46
H12 2.70 -0.08 1.69
H13 -0.27 0.92 2.30
H14 1.29 -0.17 -0.21
H15 -0.63 -1.72 0.99
H16 -1.83 -0.51 0.35
H17 -1.76 -2.98 -2.52
H18 -2.26 -3.21 -0.72
H19 -2.73 -1.87 -1.69
H20 1.15 3.43 -1.07
H21 1.42 2.79 0.47
H22 2.08 2.12 -1.11